**Isomers of C16H15N3O3S2 (calculated, gas phase, 298.15 K, machine-learned potential, ±0.3 kcal/mol)**

isomer,enthalpy above the lowest of these (kcal/mol)
Cc1ccc(C#C[C@@]2([C@@H](O)/C(=N/O)c3nncs3)OCCS2)cc1,1.0
Cc1ccc(C#C[C@@]2([C@H](O)/C(=N\O)c3nncs3)OCCS2)cc1,1.9
Cc1ccc(C#C[C@@]2([C@H](O)/C(=N/O)c3nncs3)OCCS2)cc1,1.4
Cc1ccc(C#C[C@@]2([C@@H](O)/C(=N\O)c3nncs3)OCCS2)cc1,0.0